Computed isomers (isolated molecules, 298.15 K):

C7H7NO2 (±0.5 kcal/mol):

isomer: relative enthalpy (kcal/mol)
CC(=O)OC1=C[C@@H](C#N)C1: 30.7
N#C[C@@H]1C[C@@H]1/C=C\C(=O)O: 21.3
C#CC[C@@H]1C=C([N+](=O)[O-])C1: 134.6
N#CC1=CCC[C@@H]1C(=O)O: 0.0
CC(=O)O[C@@H]1C=C(C#N)C1: 30.9
C#C/C(=C/[N+](=O)[O-])C1CC1: 132.8
C#C[C@@H]1CCC=C1[N+](=O)[O-]: 112.2
COC(=O)[C@@H]1C=C(C#N)C1: 34.9

C7H12N2O4 (±0.6 kcal/mol):

CC(=O)OCC(=O)N(C)CC(N)=O: 7.2
COC(=O)CNC(=O)CNC(C)=O: 4.6
COC(=O)CC(=O)O/N=C/N(C)C: 66.0
CC(=O)NCC(=O)NCOC(C)=O: 0.0
CC(=O)ON1CCN(C(=O)O)CC1: 41.2
CO[C@@H]1CCC[C@H]([N+](=O)[O-])N1C=O: 90.5

C8H14O3 (±0.2 kcal/mol):

CC[C@@H]1CO[C@@H](OC(C)=O)C1: 0.0
CC[C@@H]1CO[C@H](OC(C)=O)C1: 0.5

C5H11Cl (±0.3 kcal/mol):

CCCCCCl: 6.3
CCC(C)(C)Cl: 0.0
CC(C)[C@@H](C)Cl: 2.1

C6H8N2O2 (±0.2 kcal/mol):

COC(=O)C/N=C/CC#N: 0.0
COC(=O)C/N=C\CC#N: 2.3

C10H10ClN (±0.5 kcal/mol):

Cl/C(=C\c1ccncc1)C1CC1: 17.9
Clc1ccc(N2C=CCC2)cc1: 0.0
C=C(/C=C/Cl)c1ccc(N)cc1: 3.3
C=CCC(=N)c1ccc(Cl)cc1: 2.5
Nc1ccc(C2=C[C@@H](Cl)C2)cc1: 7.4
NC[C@@H]1C=C1c1ccc(Cl)cc1: 38.3
C=C[C@@H]1N[C@@H]1c1ccc(Cl)cc1: 20.3
Nc1ccc(C2=C[C@@H]2CCl)cc1: 29.9

C9H14N4O3 (±0.3 kcal/mol):

ON[C@@H](O)[C@@H]1CN(/C=C/c2cc[nH]n2)CO1: 1.5
ON[C@@H](O)[C@@H]1CN(/C=C\c2cc[nH]n2)CO1: 1.9
ON[C@@H](O)[C@H]1CN(/C=C/c2cc[nH]n2)CO1: 0.0
ON[C@@H](O)[C@H]1CN(/C=C\c2cc[nH]n2)CO1: 1.5

C15H13F (±0.7 kcal/mol):

C=CCc1ccc(-c2ccc(F)cc2)cc1: 2.7
Fc1ccc([C@@H]2C[C@H]2c2ccccc2)cc1: 10.2
C/C(=C/c1ccc(F)cc1)c1ccccc1: 0.0
F/C=C\c1cccc(Cc2ccccc2)c1: 3.8
Fc1cccc(/C=C/Cc2ccccc2)c1: 2.1
C=CCc1cccc(-c2ccc(F)cc2)c1: 2.8